# Calculated proton affinities (gas phase, 298.15 K, from a machine-learned potential, ±3 kJ/mol)

## CC(=O)OC1CCC(N(C)C)CC1C(N)=O

ion formed                        atom  proton affinity (kJ/mol)
CC(=O)OC1CCC(N(C)C)CC1C(N)=[OH+]  O     923.0
CC(=[OH+])OC1CCC(N(C)C)CC1C(N)=O  O     883.4

## CC(=O)OC1CCC(S(C)(=O)=O)CC1C(C)C

ion formed                            atom  proton affinity (kJ/mol)
CC(=O)OC1CCC(S(C)(=O)=[OH+])CC1C(C)C  O     829.4